Geometry of c1cc(CCC[C@H]2CCCCS2)ccn1, C13H19NS, computed (gas phase, Å, at the energy minimum)

34
C13H19NS
H 1.5102 2.8207 0.6474
H -1.6202 1.0659 -2.8919
H 1.0264 2.6974 2.3322
H -1.0807 -3.0627 -1.8637
H 0.1628 0.3671 -0.4267
H 3.1357 1.2609 -0.1489
H -0.1528 1.9135 -1.1797
H 1.9783 -1.9753 3.2963
H -1.9430 -2.7227 0.4466
N 3.2008 -1.5526 1.6988
C -1.9193 0.7731 -0.7915
H 4.3019 -0.9074 0.0893
C -1.5758 -1.8852 -0.1454
H -1.2864 -1.2706 -3.5442
C 1.4989 -0.0460 2.4874
H -0.9757 2.8441 0.9338
C -0.5121 1.2248 -0.4067
H 0.7051 0.1373 3.1994
C 2.2115 -1.2360 2.5409
H -3.0418 0.1069 -2.4931
C 2.8437 0.5739 0.6345
C 1.8104 0.8962 1.5081
C -0.4241 1.9010 0.9525
C -1.6782 -2.1773 -1.6347
H -2.6044 1.6171 -0.6766
H -0.1405 -0.8305 -2.2995
H -0.9058 1.2661 1.6979
C -1.9943 0.2751 -2.2357
H -2.7172 -2.4101 -1.8782
C -1.2026 -1.0065 -2.4889
C 1.0229 2.1702 1.3765
H -0.5385 -1.7082 0.1473
C 3.4995 -0.6454 0.7673
S -2.5948 -0.4749 0.3493

Rotational constants (GHz): 0.818, 0.340, 0.308